Computed heats of reaction (gas phase, 298.15 K, machine-learned potential, ±4 kJ/mol):

reaction	type	reaction enthalpy (kJ/mol)	ΔG (kJ/mol)
CC(=O)c1cccc(CCS)c1 + methane, C = acetaldehyde, CC=O + Cc1cccc(CCS)c1	exchange of groups with methane	43	30
CC(=O)c1cccc(CC[N+](=O)[O-])c1 + nitric acid, O[N+](=O)[O-] = CC(=O)c1cccc(CC[N+](=O)[O-])c1[N+](=O)[O-] + water, O	nitration of the aromatic ring with nitric acid	-97	-90
CC(C)(C)CCc1cccc(C(=O)O)c1 + chlorine, ClCl = CC(C)(C)CC(Cl)c1cccc(C(=O)O)c1 + hydrogen chloride, Cl	chlorination of a saturated carbon	-121	-115